# Computed bond strengths (isolated molecules, 298.15 K, ±2 kJ/mol)

## Cc1cccc(OCC=O)c1

bond,radicals formed,bond dissociation enthalpy (kJ/mol)
C-O,Cc1cccc([O])c1 + [CH2]C=O,238
C-C,[CH2]Oc1cccc(C)c1 + [CH]=O (formyl radical),331
C-H,Cc1cccc(O[CH]C=O)c1 + [H] (hydrogen atom),354
C-H,[CH2]c1cccc(OCC=O)c1 + [H] (hydrogen atom),374
C-H,Cc1cccc(OC[C]=O)c1 + [H] (hydrogen atom),375
C-O,Cc1c[c]ccc1 + [O]CC=O,424
C-C,[CH3] (methyl radical) + O=CCOc1c[c]ccc1,432
C-H,Cc1[c]c(OCC=O)ccc1 + [H] (hydrogen atom),470
C-H,Cc1c[c]cc(OCC=O)c1 + [H] (hydrogen atom),471
C-H,Cc1cc[c]c(OCC=O)c1 + [H] (hydrogen atom),472
C-H,Cc1[c]ccc(OCC=O)c1 + [H] (hydrogen atom),475

## NC(=O)C1CCN(CO)CC1

bond,radicals formed,bond dissociation enthalpy (kJ/mol)
C-N,NC(=O)C1CC[N]CC1 + [CH2]O,346
C-C,N[C]=O + OCN1CC[CH]CC1,361
C-O,[CH2]N1CCC(C(N)=O)CC1 + [OH] (hydroxyl radical),383
C-H,NC(=O)C1C[CH]N(CO)CC1 + [H] (hydrogen atom),386
C-H,NC(=O)[C]1CCN(CO)CC1 + [H] (hydrogen atom),386
C-H,NC(=O)C1CCN([CH]O)CC1 + [H] (hydrogen atom),397
C-N,[NH2] (amino radical) + O=[C]C1CCN(CO)CC1,411
C-H,NC(=O)C1[CH]CN(CO)CC1 + [H] (hydrogen atom),419
O-H,NC(=O)C1CCN(C[O])CC1 + [H] (hydrogen atom),438
N-H,[NH]C(=O)C1CCN(CO)CC1 + [H] (hydrogen atom),468

## O=[N+]([O-])c1csc(O)n1

bond,radicals formed,bond dissociation enthalpy (kJ/mol)
C-N,O=[N+][O-] + Oc1n[c]cs1,299
O-H,[O]c1nc([N+](=O)[O-])cs1 + [H] (hydrogen atom),351
C-O,O=[N+]([O-])c1cs[c]n1 + [OH] (hydroxyl radical),481
C-H,O=[N+]([O-])c1[c]sc(O)n1 + [H] (hydrogen atom),507

## Nc1cc(-c2ccccc2)cc(C(F)(F)F)c1

bond,radicals formed,bond dissociation enthalpy (kJ/mol)
N-H,[NH]c1cc(-c2ccccc2)cc(C(F)(F)F)c1 + [H] (hydrogen atom),387
C-N,[NH2] (amino radical) + FC(F)(F)c1c[c]cc(-c2ccccc2)c1,440
C-C,Nc1c[c]cc(-c2ccccc2)c1 + F[C](F)F,463
C-H,Nc1cc(-c2[c]cccc2)cc(C(F)(F)F)c1 + [H] (hydrogen atom),471
C-H,Nc1cc(-c2c[c]ccc2)cc(C(F)(F)F)c1 + [H] (hydrogen atom),471
C-H,Nc1cc(-c2cc[c]cc2)cc(C(F)(F)F)c1 + [H] (hydrogen atom),473
C-H,Nc1[c]c(-c2ccccc2)cc(C(F)(F)F)c1 + [H] (hydrogen atom),475
C-H,Nc1[c]c(C(F)(F)F)cc(-c2ccccc2)c1 + [H] (hydrogen atom),481
C-H,Nc1cc(-c2ccccc2)[c]c(C(F)(F)F)c1 + [H] (hydrogen atom),481
C-C,Nc1c[c]cc(C(F)(F)F)c1 + [c]1ccccc1 (phenyl radical),496
C-F,Nc1cc([C](F)F)cc(-c2ccccc2)c1 + [F] (fluorine atom),501